Vibrations (computed, gas phase, harmonic)

CC[C@](C)(Br)C[C@@](C)(CC(C)=O)[C@]1(C=O)CCSC1, C15H25BrO2S:

Harmonic vibrations (cm^-1): 26, 41, 48, 60, 85, 100, 107, 112, 119, 125, 140, 165, 182, 204, 224, 254, 258, 266, 281, 293, 304, 309, 334, 344, 360, 378, 399, 412, 434, 456, 481, 500, 519, 540, 610, 620, 649, 716, 754, 778, 787, 796, 822, 842, 845, 856, 902, 912, 945, 953, 964, 985, 996, 1011, 1022, 1025, 1047, 1063, 1079, 1080, 1093, 1136, 1139, 1158, 1184, 1187, 1194, 1224, 1240, 1251, 1256, 1277, 1297, 1318, 1328, 1337, 1355, 1378, 1386, 1398, 1410, 1413, 1416, 1418, 1426, 1460, 1475, 1477, 1480, 1481, 1486, 1494, 1496, 1504, 1507, 1511, 1516, 1524, 1528, 1764, 1771, 2921, 3013, 3021, 3026, 3031, 3043, 3043, 3049, 3058, 3078, 3090, 3097, 3115, 3115, 3117, 3120, 3123, 3125, 3126, 3133, 3140, 3148, 3153, 3157, 3164
Zero-point energy: 992 kJ/mol
Entropy at 298.15 K (vibrations below 60 cm^-1 counted as 60): 644.7 J/(mol K)
Rotational constants (GHz): 0.436, 0.186, 0.161

CC[C@](C)(Br)C[C@@](C)(CC(C)=O)[C@@]1(C=O)CCSC1, C15H25BrO2S:

Harmonic vibrations (cm^-1): 42, 59, 59, 71, 84, 87, 100, 117, 128, 148, 179, 191, 199, 220, 229, 240, 268, 275, 286, 299, 306, 340, 345, 351, 374, 389, 397, 411, 425, 450, 488, 498, 529, 543, 591, 617, 633, 711, 751, 771, 778, 806, 826, 834, 867, 892, 902, 914, 918, 947, 953, 980, 1005, 1011, 1019, 1035, 1053, 1061, 1077, 1085, 1111, 1127, 1138, 1159, 1175, 1184, 1199, 1220, 1240, 1254, 1265, 1273, 1286, 1319, 1321, 1342, 1353, 1374, 1384, 1400, 1404, 1415, 1419, 1424, 1429, 1470, 1474, 1482, 1482, 1488, 1494, 1498, 1499, 1506, 1509, 1510, 1512, 1516, 1519, 1753, 1775, 2927, 3020, 3030, 3042, 3045, 3047, 3051, 3057, 3058, 3074, 3078, 3096, 3101, 3110, 3116, 3121, 3122, 3123, 3124, 3128, 3131, 3136, 3142, 3151, 3159
Zero-point energy: 993 kJ/mol
Entropy at 298.15 K (vibrations below 60 cm^-1 counted as 60): 636.7 J/(mol K)
Rotational constants (GHz): 0.432, 0.190, 0.167

Oc1ccc(C2CC2)cn1, C8H9NO:

Harmonic vibrations (cm^-1): 52, 114, 172, 248, 341, 409, 442, 448, 492, 510, 568, 654, 717, 767, 797, 828, 845, 869, 921, 927, 950, 985, 1036, 1054, 1074, 1076, 1133, 1141, 1187, 1207, 1208, 1250, 1299, 1328, 1371, 1404, 1460, 1477, 1515, 1542, 1639, 1664, 3144, 3147, 3167, 3168, 3181, 3221, 3230, 3244, 3796
Zero-point energy: 409 kJ/mol
Entropy at 298.15 K (vibrations below 60 cm^-1 counted as 60): 377.4 J/(mol K)
Rotational constants (GHz): 4.144, 0.774, 0.687